# Calculated bond dissociation enthalpies (gas phase, 298.15 K, ±2 kJ/mol)

## O=C(C=CC(O)Cl)OC(F)(F)F

bond: radicals formed, bond dissociation enthalpy (kJ/mol)
- C-Cl: O=C(C=C[CH]O)OC(F)(F)F + [Cl], 262.0
- C-H: O=C(C=C[C](O)Cl)OC(F)(F)F + [H], 305.0
- C-O: O=C(C=C[CH]Cl)OC(F)(F)F + [OH], 328.9
- C-C: [CH]=CC(=O)OC(F)(F)F + O[CH]Cl, 413.1
- C-O: [O]C(=O)C=CC(O)Cl + F[C](F)F, 414.7
- C-O: O=[C]C=CC(O)Cl + [O]C(F)(F)F, 431.6
- C-C: O=[C]OC(F)(F)F + [CH]=CC(O)Cl, 441.2
- O-H: [O]C(Cl)C=CC(=O)OC(F)(F)F + [H], 454.4
- C-H: O=C(C=[C]C(O)Cl)OC(F)(F)F + [H], 461.2
- C-H: O=C([C]=CC(O)Cl)OC(F)(F)F + [H], 470.9
- C-F: O=C(C=CC(O)Cl)O[C](F)F + [F], 531.5

## CN(C)COCS

- C-S: [CH2]OCN(C)C + [SH], 301.4
- C-N: [CH3] + C[N]COCS, 332.0
- C-O: CN(C)C[O] + [CH2]S, 333.3
- C-N: C[N]C + [CH2]OCS, 340.0
- C-O: [CH2]N(C)C + [O]CS, 341.2
- S-H: CN(C)COC[S] + [H], 362.7
- C-H: CN(C)CO[CH]S + [H], 391.3
- C-H: [CH2]N(C)COCS + [H], 391.9
- C-H: CN(C)[CH]OCS + [H], 392.2